**Tautomeric equilibria, computed (gas phase, 298.15 K, ±0.4 kcal/mol)**

tautomer A: tautomer B, ΔH (A to B) (kcal/mol), ΔG (A to B) (kcal/mol), B at equilibrium (%)
CSc1ncc(N)[nH]1: CSc1nc(N)c[nH]1, -2.2, -1.6, 94
CSC1=NCC(O)=N1: CSc1nc(O)c[nH]1, -2.3, -2.9, >99
CSC1=NCC(=O)N1: CSc1nc(O)c[nH]1, 8.3, 8.3, <1
CSC1=NC(=O)CN1: CSc1nc(O)c[nH]1, 4.4, 4.2, <1
CSc1ncc(O)[nH]1: CSc1nc(O)c[nH]1, -4.7, -4.5, >99
C=C(O)Oc1c[nH]c(SC)n1: CSc1nc(OC(C)=O)c[nH]1, -24.5, -25.4, >99
C=C(O)Oc1cnc(SC)[nH]1: CSc1nc(OC(C)=O)c[nH]1, -28.7, -28.9, >99
CSc1ncc(OC(C)=O)[nH]1: CSc1nc(OC(C)=O)c[nH]1, -3.0, -3.0, >99